Computed reaction enthalpies from bond strengths (gas phase, 298.15 K, bond dissociation enthalpies in kJ/mol, ±2 kJ/mol):

CC(=O)Oc1ncccc1C=O + hydrogen chloride, Cl -> CC(=O)Oc1ncccc1Cl + formaldehyde, C=O: ΔH 72 kJ/mol
  broken: C-C in CC(=O)Oc1ncccc1C=O 412, Cl-H in hydrogen chloride, Cl 431
  formed: C-Cl in CC(=O)Oc1ncccc1Cl 403, C-H in formaldehyde, C=O 368